Molecules relaxed and distorted, calculated positions (Å). Atoms in the order of the SMILES, hydrogens last

## C=C[C@H](S/C=C\c1ccc(F)cc1)C(C)=O

Relaxed:
atom x y z
C1 -3.13 -2.97 1.97
C2 -2.59 -2.20 1.03
C3 -1.13 -2.22 0.69
S4 -0.49 -0.52 0.91
C5 1.18 -0.79 0.47
C6 2.07 0.16 0.11
C7 1.86 1.60 -0.01
C8 2.65 2.32 -0.92
C9 2.48 3.68 -1.10
C10 1.52 4.34 -0.35
F11 1.35 5.66 -0.52
C12 0.74 3.68 0.58
C13 0.92 2.31 0.75
C14 -0.85 -2.66 -0.74
C15 -1.71 -2.09 -1.84
O16 0.05 -3.44 -0.96
H17 -2.53 -3.66 2.54
H18 -4.19 -2.93 2.19
H19 -3.21 -1.50 0.48
H20 -0.59 -2.89 1.35
H21 1.49 -1.82 0.48
H22 3.06 -0.20 -0.16
H23 3.40 1.79 -1.50
H24 3.08 4.24 -1.81
H25 0.02 4.23 1.16
H26 0.33 1.80 1.50
H27 -1.24 -2.28 -2.80
H28 -2.68 -2.58 -1.81
H29 -1.86 -1.03 -1.69

0.60 eV higher:
atom x y z
C1 -3.17 -2.99 1.97
C2 -2.61 -2.21 1.05
C3 -1.16 -2.24 0.68
S4 -0.49 -0.50 0.92
C5 1.15 -0.79 0.47
C6 2.05 0.14 0.10
C7 1.85 1.61 -0.02
C8 2.66 2.30 -0.92
C9 2.51 3.67 -1.11
C10 1.55 4.31 -0.34
F11 1.33 5.67 -0.54
C12 0.71 3.64 0.59
C13 0.88 2.28 0.77
C14 -0.88 -2.65 -0.76
C15 -1.72 -2.10 -1.86
O16 0.06 -3.43 -0.96
H17 -2.49 -3.63 2.55
H18 -4.13 -2.87 2.19
H19 -3.22 -1.52 0.51
H20 -0.56 -2.88 1.36
H21 1.49 -1.85 0.46
H22 3.07 -0.20 -0.18
H23 3.37 1.78 -1.50
H24 3.06 4.27 -1.81
H25 -0.04 4.25 1.16
H26 0.32 1.79 1.49
H27 -1.22 -2.29 -2.82
H28 -2.67 -2.56 -1.81
H29 -1.91 -1.00 -1.70

## C#CC[C@H]1C[C@@H]1/C=C/[Si](C)(C)C

Relaxed:
atom x y z
C1 5.39 -2.39 -0.12
C2 4.24 -2.52 0.21
C3 2.84 -2.65 0.61
C4 1.98 -1.54 0.06
C5 1.42 -1.64 -1.32
C6 0.50 -1.76 -0.13
C7 -0.45 -0.69 0.24
C8 -0.80 0.36 -0.51
Si9 -1.97 1.70 0.04
C10 -1.06 3.34 0.06
C11 -3.40 1.80 -1.16
C12 -2.60 1.31 1.76
H13 6.41 -2.27 -0.41
H14 2.45 -3.61 0.25
H15 2.78 -2.68 1.70
H16 2.26 -0.54 0.39
H17 1.36 -0.75 -1.91
H18 1.63 -2.55 -1.87
H19 0.17 -2.77 0.11
H20 -0.88 -0.80 1.23
H21 -0.37 0.43 -1.51
H22 -1.73 4.15 0.34
H23 -0.23 3.32 0.76
H24 -0.66 3.57 -0.93
H25 -3.97 0.87 -1.17
H26 -4.08 2.61 -0.88
H27 -3.05 1.99 -2.17
H28 -3.14 0.37 1.78
H29 -3.28 2.10 2.09
H30 -1.78 1.25 2.48

9.48 eV higher:
atom x y z
C1 5.33 -2.44 -0.22
C2 4.31 -2.61 0.18
C3 2.71 -2.78 0.54
C4 2.01 -1.48 0.00
C5 1.62 -1.71 -1.05
C6 0.53 -1.78 -0.03
C7 -0.47 -0.80 0.23
C8 -0.75 0.22 -0.52
Si9 -1.93 1.62 0.06
C10 -1.04 3.31 -0.01
C11 -3.46 1.83 -1.25
C12 -2.69 1.26 1.76
H13 6.32 -2.26 -0.54
H14 2.62 -3.62 0.29
H15 2.76 -2.60 1.66
H16 2.39 -0.46 0.33
H17 1.50 -0.89 -1.87
H18 1.58 -2.55 -1.97
H19 0.13 -2.72 0.06
H20 -0.91 -0.82 1.18
H21 -0.36 0.33 -1.48
H22 -1.87 4.19 0.43
H23 -0.20 3.22 0.79
H24 -0.54 3.55 -1.03
H25 -3.97 0.87 -1.36
H26 -4.22 2.51 -1.15
H27 -3.12 2.10 -2.25
H28 -3.09 0.31 1.67
H29 -3.26 2.02 2.02
H30 -1.81 1.33 2.59

## C=C(C)CC(=O)/N=C/C1CC1

0.56 eV higher:
atom x y z
C1 1.27 -2.10 1.05
C2 1.07 -1.88 -0.25
C3 0.04 -2.63 -1.05
C4 1.85 -0.84 -1.01
C5 0.94 0.25 -1.52
O6 0.78 0.51 -2.69
N7 0.33 0.98 -0.48
C8 -0.93 1.19 -0.59
C9 -1.68 1.94 0.42
C10 -0.95 2.96 1.25
C11 -1.35 1.68 1.88
H12 2.01 -1.54 1.60
H13 0.70 -2.85 1.58
H14 -0.69 -1.95 -1.48
H15 0.51 -3.16 -1.88
H16 -0.48 -3.36 -0.43
H17 2.34 -1.29 -1.88
H18 2.60 -0.40 -0.36
H19 -1.48 0.78 -1.44
H20 -2.72 2.13 0.18
H21 -1.60 4.04 1.56
H22 0.10 3.09 1.00
H23 -0.58 0.94 2.04
H24 -2.17 1.68 2.57

Relaxed:
atom x y z
C1 1.27 -2.10 1.05
C2 1.07 -1.88 -0.25
C3 0.04 -2.63 -1.05
C4 1.85 -0.84 -1.01
C5 0.94 0.25 -1.52
O6 0.78 0.51 -2.69
N7 0.33 0.98 -0.48
C8 -0.93 1.19 -0.59
C9 -1.68 1.94 0.42
C10 -0.95 2.96 1.25
C11 -1.35 1.68 1.88
H12 2.01 -1.54 1.60
H13 0.70 -2.85 1.58
H14 -0.69 -1.95 -1.48
H15 0.51 -3.16 -1.88
H16 -0.48 -3.36 -0.43
H17 2.34 -1.29 -1.88
H18 2.60 -0.40 -0.36
H19 -1.48 0.78 -1.44
H20 -2.72 2.13 0.18
H21 -1.49 3.86 1.51
H22 0.10 3.09 1.00
H23 -0.58 0.94 2.04
H24 -2.17 1.68 2.57